# Bonds broken and formed (computed, gas phase, 298.15 K, bond dissociation enthalpies in kcal/mol, from a machine-learned potential, ±0.6 kcal/mol)

CN(C)CNC(=O)c1cccc(F)c1 + [H][H] (hydrogen) -> Fc1ccccc1 (fluorobenzene) + CN(C)CNC=O
Broken: C-C in CN(C)CNC(=O)c1cccc(F)c1 100.4, H-H in [H][H] (hydrogen) 104.1
Formed: C-H in Fc1ccccc1 (fluorobenzene) 112.9, C-H in CN(C)CNC=O 93.1
ΔH = 204.5 - 206.0 = -1.5 kcal/mol

CN(C)CNC(=O)c1cccc(O)c1 + N (ammonia) -> NC(=O)c1cccc(O)c1 + CN(C)CN
Broken: C-N in CN(C)CNC(=O)c1cccc(O)c1 97.1, N-H in N (ammonia) 107.2
Formed: C-N in NC(=O)c1cccc(O)c1 98.4, N-H in CN(C)CN 100.5
ΔH = 204.3 - 198.9 = 5.4 kcal/mol